Computed geometry (gas phase, Å, at the energy minimum)

CO[C@@H]1CC[C@@]2(C(C)(C)C)CCC[C@H]2S1, C13H24OS:

Rotational constants (GHz): 0.842, 0.422, 0.372

39
C13H24OS
O 0.479 0.629 3.363
H 1.473 0.598 0.933
H 0.701 -1.753 -2.176
C 0.182 -0.323 -0.568
H -1.539 -3.114 -1.586
H -3.091 -1.313 -0.317
H 0.551 -2.465 -0.588
C 1.175 -0.398 0.605
H 0.100 -2.048 1.518
C -0.322 -0.264 2.629
H -0.041 -0.190 -3.415
H 2.333 1.388 -2.719
H -0.915 2.116 3.755
C -1.358 -2.046 -1.471
H 0.945 2.335 -0.041
C -0.262 1.412 4.276
H 2.734 0.850 -1.093
C -0.210 0.739 -2.871
C 0.119 -1.717 -1.257
H 0.092 1.560 -3.522
H -1.281 0.842 -2.696
C 0.613 -1.134 1.815
H 2.077 -0.905 0.261
C 2.082 0.661 -1.945
C -2.014 -1.454 -0.230
H 0.763 2.945 -1.684
H 1.420 -1.423 2.490
H -1.779 0.606 -0.712
C 0.401 2.200 -0.974
S -1.502 0.660 1.561
C -1.285 -0.116 -0.062
H 0.455 1.964 4.876
C 0.602 0.803 -1.572
H -1.737 -1.547 -2.364
H -0.915 -0.860 3.329
H -1.838 -2.096 0.635
H 2.311 -0.331 -2.335
H -0.869 0.777 4.928
H -0.648 2.413 -0.776

CO[C@@H]1CC[C@]2(C(C)(C)C)CCC[C@@H]2S1, C13H24OS:

Rotational constants (GHz): 0.962, 0.392, 0.366

39
C13H24OS
H 2.339 3.043 1.385
C -2.168 0.150 0.263
C 0.212 1.144 -1.532
H 0.517 -2.166 -2.107
H 0.803 2.045 -1.683
C 1.595 1.153 0.653
H 0.631 2.794 1.725
C 0.612 0.007 -2.475
C -2.150 -1.305 0.713
H -1.000 -1.309 -1.881
H 1.698 -0.052 -2.564
H -1.159 2.015 0.538
S -0.458 -1.953 0.915
H 2.109 -0.634 1.809
O -2.938 -2.023 -0.206
H -2.339 -3.925 0.358
H 1.016 0.456 2.649
C 1.864 0.415 1.969
H -3.869 -3.781 -0.537
C 1.410 2.639 0.979
H -0.801 0.819 1.768
C 0.435 -0.954 -0.296
H 1.469 -1.264 -0.139
C 0.080 -1.231 -1.761
H -3.079 0.608 0.650
H 2.794 1.611 -1.123
H 2.715 0.879 2.469
H 0.203 0.132 -3.477
H 3.715 1.384 0.357
C 0.330 0.593 -0.082
H 1.154 3.222 0.094
C -0.949 0.956 0.696
H -3.795 -3.306 1.176
H -2.582 -1.409 1.715
H -2.264 0.149 -0.822
H -0.825 1.418 -1.731
C 2.856 1.022 -0.209
H 3.065 -0.012 -0.485
C -3.246 -3.331 0.230

CO[C@@H]1CC[C@]2(C(C)(C)C)CCC[C@H]2S1, C13H24OS:

Rotational constants (GHz): 0.869, 0.436, 0.390

39
C13H24OS
H -0.356 -2.396 0.311
C -0.248 -0.414 -1.696
H -2.586 0.685 2.310
H 3.529 0.671 0.068
C 0.708 0.020 -2.824
H 0.409 -1.495 1.592
H -0.582 2.133 3.747
S -0.933 1.760 1.025
H 2.159 -1.473 -1.156
C -1.617 -0.939 1.265
H 1.025 0.605 1.468
H -1.208 1.549 -1.755
C -0.926 1.180 4.154
C -1.572 0.375 2.035
H 1.051 1.046 -2.714
H 0.163 -0.036 -3.766
H -1.885 0.345 -2.849
H -2.259 0.297 -1.129
C 1.934 -0.749 -0.374
H -1.000 -1.865 -3.100
H 1.223 2.202 -1.092
H -0.306 0.896 4.999
H 1.577 -0.629 -2.915
C -1.472 0.498 -1.849
H 0.129 -2.556 -1.936
H 2.264 -1.191 0.566
C 0.424 -0.429 -0.255
O -0.809 0.148 3.195
H -2.348 -0.848 0.465
H -1.990 -1.694 1.960
H 3.014 0.726 -1.603
C 2.658 0.610 -0.583
H -1.528 -2.176 -1.452
C 1.633 1.708 -0.212
H -1.963 1.285 4.484
C -0.257 -1.397 0.732
C 0.572 0.903 0.516
H 2.060 2.480 0.427
C -0.686 -1.840 -2.056

CP(C)[C@@](C)(C[C@@](C)(CN)c1nnn[nH]1)[C@H]1Cc2nsnc2N1, C13H23N8PS:

Rotational constants (GHz): 0.336, 0.168, 0.135

46
C13H23N8PS
H 0.642 -2.822 1.557
C -2.256 -1.081 2.937
H 0.212 -4.091 -0.347
H 1.537 1.693 -4.162
N -0.476 2.511 0.519
H -1.292 -2.570 1.768
H 2.408 -0.282 -0.085
C -0.554 -3.487 -0.829
H 0.707 0.284 -2.564
C 1.461 0.197 0.178
H -0.795 -3.966 -1.779
H -1.452 -3.478 -0.215
H -0.298 1.248 2.169
H 2.434 0.336 -2.313
H -2.612 -1.775 0.919
P 0.107 -1.825 -1.253
H -1.393 0.172 0.492
C 1.233 -1.964 1.249
H 1.613 0.625 1.171
C 0.106 2.205 -0.622
N -1.518 3.330 0.210
H 2.373 2.608 -3.124
N -3.186 -1.387 3.802
H 3.474 1.795 -0.599
H 2.096 -2.340 0.697
C 0.439 -0.968 0.387
C -1.797 -1.618 1.622
H 2.461 2.631 0.589
S -3.019 -0.296 5.033
H -0.274 2.889 -2.567
N -0.562 2.835 -1.597
C 2.530 2.321 -0.452
C -0.823 -0.495 1.143
H -2.304 -1.242 -1.167
N -1.573 3.537 -1.061
N -1.737 0.576 4.453
C 1.352 1.392 -0.809
C -1.466 -1.060 -1.839
N -0.457 0.266 2.371
C 1.521 0.938 -2.269
H -1.706 -1.494 -2.810
H 2.528 3.223 -1.064
H 1.590 -1.462 2.149
N 1.528 2.060 -3.220
C -1.441 0.018 3.307
H -1.363 0.017 -1.973

CP(C)[C@@](C)(C[C@](C)(CN)c1nnn[nH]1)[C@@H]1Cc2nsnc2N1, C13H23N8PS:

Rotational constants (GHz): 0.315, 0.214, 0.154

46
C13H23N8PS
C -2.700 -1.585 -0.718
C -1.346 -1.224 -0.077
H -2.028 0.758 -0.377
C -1.637 3.557 -0.368
N 0.246 -2.030 -1.852
H 2.527 1.373 -1.755
C 2.947 -0.662 -1.125
N 0.988 -3.160 -2.029
N 0.861 -3.954 -1.023
C 1.447 0.731 0.057
H -1.393 1.783 1.715
H -2.524 2.957 -0.565
H -1.589 3.797 0.694
H -0.893 0.207 -1.577
H 1.021 4.000 0.802
N 0.027 -3.341 -0.168
H -1.809 -2.869 2.820
H 2.129 3.538 -0.510
H -1.742 4.487 -0.928
H -0.306 -3.754 0.691
N 3.881 -1.281 -1.798
N 1.679 -0.534 0.817
H -0.110 0.721 2.262
H -2.123 -0.639 1.825
P -0.127 2.717 -0.998
H 0.245 2.403 1.919
H 1.844 -0.399 1.803
H -2.829 -2.928 1.564
H 2.048 1.517 0.527
C -0.338 1.543 1.586
C 2.026 0.487 -1.371
C -0.016 1.192 0.132
H -2.679 -1.354 -1.782
C 2.703 -1.205 0.159
H 1.249 0.194 -2.074
C 1.117 3.864 -0.276
S 4.402 -2.503 -0.823
H -3.503 -1.010 -0.252
N 3.432 -2.237 0.493
N -1.862 -2.768 1.815
C -1.445 -1.409 1.441
C -1.070 0.245 -0.500
C -0.339 -2.160 -0.680
H -2.919 -2.648 -0.617
H 0.969 4.833 -0.755
H -0.464 -1.248 1.878

C[C@@H]([C@@H]1C[C@@]2(CC(=O)c3ccccc3)CCC[C@@H]12)[C@@H]1CNCS1, C20H27NOS:

Rotational constants (GHz): 0.434, 0.121, 0.102

50
C20H27NOS
C 0.064 -1.443 1.068
S -2.037 2.246 3.115
H -1.979 4.605 3.675
H -1.624 -3.516 0.363
C -0.691 -0.150 1.465
H 2.173 -3.191 -5.732
H -3.431 0.289 0.935
H 0.785 -2.840 -3.735
C -0.733 2.331 1.835
C 1.029 -0.800 -1.873
H 1.071 3.563 1.818
H -2.351 -2.797 -1.072
C 3.667 -0.394 -4.532
N -0.016 3.930 3.574
H 0.343 0.766 3.906
H -1.233 2.437 0.872
H -1.197 0.639 -0.554
H 1.709 1.644 3.190
C 3.412 -1.476 -5.372
H 0.827 1.231 0.925
C 2.373 -2.352 -5.081
H 1.117 -1.262 0.856
O 1.259 0.185 -1.200
C -3.041 -1.869 0.740
C -0.073 -1.776 -1.524
H 3.062 0.642 -2.742
C 0.150 1.078 1.772
C 0.984 0.845 3.026
C -1.459 -0.177 0.117
H -0.790 -1.753 -2.353
C 1.840 -1.069 -3.104
H -4.026 -2.312 0.598
C 1.590 -2.151 -3.950
H -1.368 -0.319 2.307
C -0.804 -1.562 -0.211
H -0.435 4.463 1.620
H 0.353 -2.786 -1.538
C -2.957 -0.419 0.254
C 2.884 -0.192 -3.406
C 0.036 3.634 2.149
H 4.474 0.287 -4.759
H 0.559 3.260 4.069
H 1.548 -0.083 2.934
H -0.022 -2.281 1.760
H -1.467 3.607 5.054
C -1.955 -2.574 -0.076
C -1.384 3.748 3.980
H 4.022 -1.634 -6.250
H -3.446 -0.329 -0.719
H -2.811 -1.923 1.806